Distorted molecules, calculated positions (Å) and forces (meV/Å, ±9). Atoms in the order of the SMILES, hydrogens last

CC(=O)O[C@H]1C(=O)NC(=O)[C@H]1C

Energy above the relaxed shape: 1404 meV

21
positions, forces
C -0.187 0.043 3.238 138 -616 -141
C -0.276 -0.638 1.908 1145 -6539 -1992
O -0.007 -2.029 1.638 -1683 8625 1526
O -0.639 0.240 0.944 435 -1357 899
C -0.769 -0.327 -0.348 -12 -142 -354
C -1.598 0.633 -1.196 11 68 -71
O -2.598 1.216 -0.876 11 -7 32
N -0.992 0.675 -2.437 -25 -4 56
C 0.228 0.018 -2.506 8 -5 -14
O 0.910 -0.062 -3.493 -13 3 31
C 0.543 -0.523 -1.120 15 14 21
C 1.730 0.243 -0.545 29 -35 7
H 0.593 0.800 3.202 35 -16 -57
H 0.041 -0.690 4.002 1 16 25
H -1.125 0.546 3.456 -69 -26 -53
H -1.312 -1.270 -0.274 24 -5 73
H -1.379 1.186 -3.214 -12 1 -13
H 0.796 -1.577 -1.206 -12 -6 34
H 2.576 0.153 -1.223 -20 10 11
H 1.495 1.299 -0.417 0 34 -11
H 2.015 -0.168 0.421 -8 -14 -7

CC(=S)OCCc1ccccc1

Energy above the relaxed shape: 1239 meV

24
positions, forces
C 2.344 -2.265 3.181 -59 2313 -707
C 2.059 -1.482 1.910 -1696 -917 -860
S 3.034 -0.547 1.004 575 121 441
O 0.782 -1.748 1.527 370 261 451
C 0.194 -1.117 0.321 -1757 -2928 2640
C -0.346 0.217 0.664 -890 293 1180
C -0.892 0.817 -0.599 6639 988 1719
C 0.079 1.435 -1.397 -2729 1709 -3379
C -0.470 2.029 -2.623 3977 -232 2414
C -1.751 1.996 -2.953 -3734 -1249 -813
C -2.665 1.299 -2.146 2584 390 1118
C -2.142 0.784 -0.940 -5958 -617 -1567
H 1.790 -1.796 3.981 -557 -241 208
H 3.345 -2.083 3.416 1662 55 347
H 2.185 -3.296 3.090 -613 -1285 -213
H -0.579 -1.915 0.083 809 1305 -155
H 0.956 -1.070 -0.360 1619 151 -2037
H -1.160 0.159 1.423 612 -193 -380
H 0.513 0.744 1.128 -686 269 -515
H 1.105 1.652 -1.196 379 -463 526
H 0.150 2.596 -3.284 744 88 -127
H -2.092 2.376 -3.908 74 250 120
H -3.674 1.191 -2.380 -1426 -72 -348
H -2.847 0.302 -0.265 63 5 -60